## Proton affinities of OCC(Br)c1ccco1 (computed, gas phase, 298.15 K, machine-learned potential, ±0.02 eV)

{"ion_formed": "[OH2+]CC(Br)c1ccco1", "atom": "O", "proton_affinity_ev": 8.389}